Calculated conformers of COC(=O)c1cc(/N=C/c2ccsn2)cc([Si](C)(C)CCCF)c1 (isolated molecules, atoms numbered as in the SMILES, hydrogens last, machine-learned potential, ±0.004 eV)

conformer  shape                                                                                         energy above the lowest (eV)
1          C1-O2-C3-O4 -1°; O2-C3-C5-C6 -180°; C6-C7-N8-C9 41°; N8-C9-C10-C11 1°; C15-C16-Si17-C18 -17°  0.000
2          C1-O2-C3-O4 0°; O2-C3-C5-C6 2°; C6-C7-N8-C9 -141°; N8-C9-C10-C11 0°; C15-C16-Si17-C18 -16°    0.003
3          C1-O2-C3-O4 0°; O2-C3-C5-C6 1°; C6-C7-N8-C9 -42°; N8-C9-C10-C11 -1°; C15-C16-Si17-C18 179°    0.012
4          C1-O2-C3-O4 1°; O2-C3-C5-C6 -179°; C6-C7-N8-C9 140°; N8-C9-C10-C11 0°; C15-C16-Si17-C18 -7°   0.019
5          C1-O2-C3-O4 0°; O2-C3-C5-C6 1°; C6-C7-N8-C9 43°; N8-C9-C10-C11 1°; C15-C16-Si17-C18 -171°     0.029